## Cactus cut from silicon, H38Si30, heated, 1.5 ps at each temperature, computed

| temperature (K) | bonds left from before heating | pieces | outcome |
| --- | --- | --- | --- |
| 300 | 100% | 1 | bends but holds |
| 700 | 100% | 1 | bends but holds |
| 1100 | 100% | 1 | bends but holds |
| 1600 | 100% | 1 | bends but holds |
| 2200 | 100% | 1 | bends but holds |

---

## Giraffe cut from copper chloride, Cu21Cl21

Root-mean-square spreads of the atoms along three axes (Å): as cut 6.4 × 4.2 × 1.5, relaxed 3.9 × 2.6 × 1.6

Energy released: 25.1 eV, ±2%

---

## Pyramid cut from germanium, Ge61H56, heated, 1.5 ps at each temperature

{"temperature (K)": "300", "bonds left from before heating": "100%", "pieces": "1", "outcome": "holds its shape"}
{"temperature (K)": "700", "bonds left from before heating": "100%", "pieces": "1", "outcome": "holds its shape"}
{"temperature (K)": "1100", "bonds left from before heating": "100%", "pieces": "1", "outcome": "holds its shape"}
{"temperature (K)": "1600", "bonds left from before heating": "100%", "pieces": "1", "outcome": "holds its shape"}
{"temperature (K)": "2200", "bonds left from before heating": "86%", "pieces": "5", "outcome": "breaks up"}

Pieces at the end of 2200 K: Ge60H51, GeH2 and 3 H

---

## Snake cut from magnesium oxide, Mg15O15, heated, 1.5 ps at each temperature

temperature (K): 300, 700, 1100, 1600, 2200
bonds left from before heating: 98%, 98%, 94%, 87%, 74%
pieces: 1, 1, 1, 1, 1
outcome: bends but holds, bends but holds, bends but holds, bends but holds, rearranges

Relaxed (Å):
Mg (0.94, 4.60, 1.63); Mg (2.65, 3.81, -0.38); O (2.61, 3.79, 1.57); O (4.31, 2.99, -0.52); Mg (4.30, 2.96, 1.49); Mg (5.97, 2.14, -0.40); O (5.95, 2.11, 1.61); Mg (9.21, 0.32, -0.40); O (9.20, 0.30, 1.61); O (7.60, 1.26, -0.52); Mg (7.58, 1.23, 1.49); Mg (12.35, -1.66, -0.66); O (12.31, -1.68, 1.83); O (10.79, -0.66, -0.49); Mg (10.78, -0.67, 1.47); Mg (12.89, -3.47, 1.40); O (12.90, -3.48, -0.51); Mg (14.26, -1.26, 1.88); Mg (14.78, -3.10, -0.32); O (14.76, -3.12, 1.59); O (14.16, -0.85, -0.31); O (15.22, -1.47, -1.26); Mg (15.94, 0.16, -0.37); O (15.40, 0.17, 2.27); O (15.96, 2.08, -0.07); Mg (15.69, 2.02, 1.83); O (17.75, -0.06, 0.33); Mg (17.33, 0.08, 2.19); Mg (17.82, 1.87, 0.40); O (17.57, 2.00, 2.29)

---

## Snake cut from silver chloride, Ag15Cl15

Root-mean-square spreads of the atoms along three axes (Å): as cut 6.9 × 2.0 × 1.3, relaxed 2.8 × 2.1 × 1.9

Energy released: 15.1 eV, ±2%

As cut (Å):
Cl -0.01 -0.00 2.70
Cl 2.73 -0.01 0.01
Ag 2.73 -0.00 2.70
Ag 2.69 2.70 -0.01
Cl 2.67 2.74 2.70
Cl 5.39 2.70 0.01
Ag 5.41 2.67 2.69
Ag 5.45 5.40 -0.04
Ag 8.10 2.70 0.01
Cl 8.11 2.71 2.70
Cl 8.09 5.40 -0.00
Ag 10.77 0.05 0.01
Cl 10.79 -0.01 2.76
Cl 10.81 2.70 0.00
Ag 10.87 2.72 2.75
Ag 13.48 -2.70 0.01
Cl 13.52 -2.70 2.67
Cl 13.53 0.04 -0.00
Ag 13.51 -0.00 2.71
Ag 16.20 -5.40 -0.01
Cl 16.15 -2.69 -0.01
Ag 16.19 -2.67 2.73
Cl 18.92 -5.39 -0.03
Ag 18.88 -2.69 -0.00
Cl 18.93 -2.68 2.71
Cl 18.91 -0.01 0.00
Ag 21.58 -5.41 0.02
Cl 21.60 -2.70 -0.01
Ag 21.60 -2.71 2.66
Ag 21.60 -0.05 0.03

Relaxed (Å):
Cl (9.06, -1.80, 4.49); Cl (7.60, -0.39, 0.12); Ag (8.31, -1.37, 2.20); Ag (8.96, 1.68, 0.61); Cl (8.66, 2.08, 3.16); Cl (9.86, 3.30, -1.06); Ag (10.41, 0.22, 3.73); Ag (10.53, 3.54, 3.17); Ag (11.39, 4.25, 0.53); Cl (12.51, 1.48, 4.47); Cl (12.34, 5.00, 2.64); Ag (11.65, 1.36, -1.32); Cl (11.57, -0.14, 1.14); Cl (13.58, 2.67, -0.28); Ag (13.27, 2.36, 2.21); Ag (9.79, -1.67, -0.73); Cl (9.82, -3.48, 1.00); Cl (10.69, -0.48, -2.74); Ag (13.32, -0.69, 3.53); Ag (15.07, -3.63, -0.55); Cl (12.94, -3.86, -1.65); Ag (11.02, -2.71, 3.31); Cl (17.00, -3.79, 0.83); Ag (12.95, -1.23, -2.23); Cl (13.42, -3.07, 2.91); Cl (15.31, -0.96, -1.71); Ag (16.23, -1.69, 1.58); Cl (15.51, 0.42, 2.42); Ag (12.35, -2.77, 0.51); Ag (14.12, 0.07, 0.20)

---

## Snowman cut from germanium, Ge48H48, heated, 1.5 ps at each temperature

temperature (K): 300, 700, 1100, 1600, 2200
bonds left from before heating: 100%, 100%, 100%, 100%, 96%
pieces: 1, 1, 1, 1, 1
outcome: holds its shape, holds its shape, holds its shape, holds its shape, holds its shape